# Conformers (calculated, isolated molecules, atoms numbered as in the SMILES, hydrogens last, ±0.4 kJ/mol)

## N#C[C@H]1C[C@H]2[C@H](CCN[C@@H]2NC(=O)c2cccnc2)C[C@H]1[N+](=O)[O-]

conformer	shape	relative energy (kJ/mol)
1	N9-C10-N11-C12 153°; C10-N11-C12-O13 5°; N11-C12-C14-C15 -23°; C20-C21-N22-O23 -2°; C2 on C3 axial; C10 on C5 equatorial; C7 on C6 axial; N22 on C21 equatorial; C4 on C5 axial; C20 on C6 equatorial; N11 on C10 axial	0.00
2	N9-C10-N11-C12 131°; C10-N11-C12-O13 2°; N11-C12-C14-C15 163°; C20-C21-N22-O23 104°	16.28
3	N9-C10-N11-C12 149°; C10-N11-C12-O13 -2°; N11-C12-C14-C15 -158°; C20-C21-N22-O23 -29°	16.36
4	N9-C10-N11-C12 142°; C10-N11-C12-O13 -3°; N11-C12-C14-C15 167°; C20-C21-N22-O23 1°	17.45
5	N9-C10-N11-C12 63°; C10-N11-C12-O13 -2°; N11-C12-C14-C15 165°; C20-C21-N22-O23 -118°	17.87

## N#C[C@H]1C[C@H]2[C@H](CCN[C@@H]2NC(=O)c2cccnc2)C[C@@H]1[N+](=O)[O-]

conformer	shape	relative energy (kJ/mol)
1	N9-C10-N11-C12 157°; C10-N11-C12-O13 4°; N11-C12-C14-C15 170°; C20-C21-N22-O23 50°; C2 on C3 axial; C10 on C5 equatorial; C7 on C6 axial; N22 on C21 axial; C4 on C5 axial; C20 on C6 equatorial; N11 on C10 axial	0.00
2	N9-C10-N11-C12 65°; C10-N11-C12-O13 -2°; N11-C12-C14-C15 -158°; C20-C21-N22-O23 -81°	14.60
3	N9-C10-N11-C12 65°; C10-N11-C12-O13 -3°; N11-C12-C14-C15 -161°; C20-C21-N22-O23 95°	17.12
4	N9-C10-N11-C12 60°; C10-N11-C12-O13 2°; N11-C12-C14-C15 -27°; C20-C21-N22-O23 -80°	18.33
5	N9-C10-N11-C12 127°; C10-N11-C12-O13 4°; N11-C12-C14-C15 -22°; C20-C21-N22-O23 -104°	18.49

## N#C[C@H]1C[C@H]2[C@@H](CCN[C@@H]2NC(=O)c2cccnc2)C[C@@H]1[N+](=O)[O-]

conformer	shape	relative energy (kJ/mol)
1	N9-C10-N11-C12 141°; C10-N11-C12-O13 10°; N11-C12-C14-C15 -159°; C20-C21-N22-O23 -155°	0.00
2	N9-C10-N11-C12 135°; C10-N11-C12-O13 14°; N11-C12-C14-C15 -161°; C20-C21-N22-O23 17°	0.03
3	N9-C10-N11-C12 145°; C10-N11-C12-O13 2°; N11-C12-C14-C15 -159°; C20-C21-N22-O23 -85°	4.05
4	N9-C10-N11-C12 142°; C10-N11-C12-O13 1°; N11-C12-C14-C15 163°; C20-C21-N22-O23 -83°	4.97
5	N9-C10-N11-C12 80°; C10-N11-C12-O13 11°; N11-C12-C14-C15 -20°; C20-C21-N22-O23 -139°	8.21

## O=Cc1nnnc2c1O[C@H](OC(=O)c1ncccn1)N2

conformer	shape	relative energy (kJ/mol)
1	O1-C2-C3-N4 179°; O9-C10-O11-C12 176°; C10-O11-C12-O13 4°; O11-C12-C14-N15 168°	0.00
2	O1-C2-C3-N4 178°; O9-C10-O11-C12 176°; C10-O11-C12-O13 2°; O11-C12-C14-N15 149°	0.35
3	O1-C2-C3-N4 -180°; O9-C10-O11-C12 86°; C10-O11-C12-O13 1°; O11-C12-C14-N15 -1°	4.05

## C1CC[C@H]2O[C@H]2[C@H]2CCC[C@@H]2C1

conformer	shape	relative energy (kJ/mol)
1	differs in other angles	0.00
2	differs in other angles	2.18
3	differs in other angles	2.34
4	differs in other angles	2.90
5	differs in other angles	3.04

## C1CC[C@H]2O[C@H]2[C@@H]2CCC[C@H]2C1

conformer	shape	relative energy (kJ/mol)
1	differs in other angles	0.00
2	differs in other angles	6.88
3	differs in other angles	20.93
4	differs in other angles	29.27